Conformers of O=C(Nc1cnc2ccncc2c1)Nc1nnsn1 (calculated, gas phase, atoms numbered as in the SMILES, hydrogens last, ±0.1 kcal/mol)

conformer,shape,energy above the lowest (kcal/mol)
1,O1-C2-N3-C4 0°; C2-N3-C4-C5 179°; O1-C2-N14-C15 -180°; C2-N14-C15-N16 180°; hydrogen bond N3-H···N19 1.96 Å,0.00
2,O1-C2-N3-C4 0°; C2-N3-C4-C5 0°; O1-C2-N14-C15 -180°; C2-N14-C15-N16 180°; hydrogen bond N3-H···N19 1.95 Å,1.84
3,O1-C2-N3-C4 0°; C2-N3-C4-C5 -1°; O1-C2-N14-C15 -180°; C2-N14-C15-N16 0°; hydrogen bond N3-H···N16 1.92 Å,2.15
4,O1-C2-N3-C4 0°; C2-N3-C4-C5 176°; O1-C2-N14-C15 -1°; C2-N14-C15-N16 173°,7.63